Heats of reaction, computed (isolated molecules, 298.15 K, from a machine-learned potential, ±2 kJ/mol)

| reaction | ΔH (kJ/mol) | Gibbs energy of reaction (kJ/mol) | log10 K |
| --- | --- | --- | --- |
| CC(=O)CC=CS + NO ⇌ CC(CC=CS)=NO + O | -45 | -36 | 6.4 |
| CC(=O)CC=CS + Cl ⇌ CC(=O)CCC(S)Cl | -56 | -13 | 2.2 |